Conformers of C#Cc1ccc(C=O)o1 (computed, isolated molecules, atoms numbered as in the SMILES, hydrogens last, ±0.004 eV)

| conformer | shape | relative energy (eV) |
| --- | --- | --- |
| 1 | C5-C6-C7-O8 0° | 0.000 |
| 2 | C5-C6-C7-O8 180° | 0.035 |